Conformers, calculated (isolated molecules, atoms numbered as in the SMILES, hydrogens last, ±0.1 kcal/mol):

NCc1ccc2nn[nH]c2c1SC1(C=O)CCCCC1

conformer: shape | relative energy (kcal/mol)
1: H21-N1-C2-C3 -174°; N1-C2-C3-C4 47°; C10-C11-S12-C13 93°; C11-S12-C13-C14 73°; S12-C13-C14-O15 -107°; S12 on C13 equatorial; C14 on C13 axial | 0.00
2: H21-N1-C2-C3 -178°; N1-C2-C3-C4 88°; C10-C11-S12-C13 72°; C11-S12-C13-C14 -102°; S12-C13-C14-O15 103°; S12 on C13 equatorial; C14 on C13 axial; hydrogen bond N9-H···O15 2.01 Å | 1.06
3: H21-N1-C2-C3 166°; N1-C2-C3-C4 -90°; C10-C11-S12-C13 80°; C11-S12-C13-C14 54°; S12-C13-C14-O15 -108°; S12 on C13 equatorial; C14 on C13 axial | 1.49
4: H21-N1-C2-C3 63°; N1-C2-C3-C4 102°; C10-C11-S12-C13 86°; C11-S12-C13-C14 -49°; S12-C13-C14-O15 -95°; S12 on C13 axial; C14 on C13 equatorial | 1.82
5: H21-N1-C2-C3 -176°; N1-C2-C3-C4 84°; C10-C11-S12-C13 -91°; C11-S12-C13-C14 12°; S12-C13-C14-O15 96°; S12 on C13 equatorial; C14 on C13 axial | 2.72

NCc1cccc(C#CC[C@@H]2COCN2)c1

1: H17-N1-C2-C3 -176°; N1-C2-C3-C4 44°; C9-C10-C11-C12 59° | 0.00
2: H17-N1-C2-C3 -58°; N1-C2-C3-C4 -89°; C9-C10-C11-C12 60° | 0.18
3: H17-N1-C2-C3 57°; N1-C2-C3-C4 -92°; C9-C10-C11-C12 61° | 0.22
4: H17-N1-C2-C3 175°; N1-C2-C3-C4 147°; C9-C10-C11-C12 61° | 0.31
5: H17-N1-C2-C3 58°; N1-C2-C3-C4 86°; C9-C10-C11-C12 61° | 0.34

NCc1cccc(C#Cc2ccc3c(c2)OCC3)c1

1: H20-N1-C2-C3 177°; N1-C2-C3-C4 -38° | 0.00
2: H20-N1-C2-C3 -58°; N1-C2-C3-C4 -84° | 0.03
3: H20-N1-C2-C3 57°; N1-C2-C3-C4 -91° | 0.30
4: H20-N1-C2-C3 -67°; N1-C2-C3-C4 -35° | 0.46
5: H20-N1-C2-C3 176°; N1-C2-C3-C4 144° | 0.80

NCc1cccc(C(=O)Cc2cc(N)ncc2O)c1

1: H20-N1-C2-C3 -180°; N1-C2-C3-C4 124°; C6-C7-C8-O9 16°; C7-C8-C10-C11 64°; C8-C10-C11-C12 64°; hydrogen bond O18-H···N1 1.92 Å | 0.00
2: H20-N1-C2-C3 58°; N1-C2-C3-C4 91°; C6-C7-C8-O9 -10°; C7-C8-C10-C11 95°; C8-C10-C11-C12 -113°; hydrogen bond O18-H···O9 1.84 Å | 2.99
3: H20-N1-C2-C3 -58°; N1-C2-C3-C4 86°; C6-C7-C8-O9 172°; C7-C8-C10-C11 100°; C8-C10-C11-C12 -110°; hydrogen bond O18-H···O9 1.85 Å | 3.25
4: H20-N1-C2-C3 -70°; N1-C2-C3-C4 144°; C6-C7-C8-O9 9°; C7-C8-C10-C11 146°; C8-C10-C11-C12 -117°; hydrogen bond O18-H···O9 1.84 Å | 3.39

NCc1cccc(C(=O)Nc2cccc3nnccc23)n1

1: H22-N1-C2-C3 168°; N1-C2-C3-C4 -21°; C6-C7-C8-O9 0°; C7-C8-N10-C11 -179°; C8-N10-C11-C12 -2°; hydrogen bond N10-H···N21 2.06 Å | 0.00
2: H22-N1-C2-C3 -54°; N1-C2-C3-C4 -119°; C6-C7-C8-O9 2°; C7-C8-N10-C11 -179°; C8-N10-C11-C12 -2°; hydrogen bond N10-H···N21 2.08 Å | 0.46
3: H22-N1-C2-C3 62°; N1-C2-C3-C4 -116°; C6-C7-C8-O9 0°; C7-C8-N10-C11 172°; C8-N10-C11-C12 -122° | 2.43
4: H22-N1-C2-C3 -61°; N1-C2-C3-C4 113°; C6-C7-C8-O9 -4°; C7-C8-N10-C11 171°; C8-N10-C11-C12 -122° | 2.51

NCc1cccc(C(=O)Nc2nc3ccccc3o2)c1

1: H21-N1-C2-C3 -68°; N1-C2-C3-C4 141°; C6-C7-C8-O9 18°; C7-C8-N10-C11 -178°; C8-N10-C11-N12 -168° | 0.00
2: H21-N1-C2-C3 -174°; N1-C2-C3-C4 40°; C6-C7-C8-O9 158°; C7-C8-N10-C11 -180°; C8-N10-C11-N12 165° | 0.30
3: H21-N1-C2-C3 -175°; N1-C2-C3-C4 45°; C6-C7-C8-O9 -20°; C7-C8-N10-C11 179°; C8-N10-C11-N12 165° | 0.52
4: H21-N1-C2-C3 58°; N1-C2-C3-C4 -92°; C6-C7-C8-O9 159°; C7-C8-N10-C11 178°; C8-N10-C11-N12 173° | 0.74
5: H21-N1-C2-C3 -58°; N1-C2-C3-C4 87°; C6-C7-C8-O9 21°; C7-C8-N10-C11 179°; C8-N10-C11-N12 -165° | 0.99